**Calculated enthalpies of isomers of C6H8ClNO2 (isolated molecules, 298.15 K, from a machine-learned potential, ±0.5 kcal/mol)**

{"isomer": "CC(=O)[C@@H]1C(=O)N[C@H]1CCl", "relative_enthalpy_kcal_per_mol": 19.9}
{"isomer": "N#C[C@@H](Cl)CCCC(=O)O", "relative_enthalpy_kcal_per_mol": 9.0}
{"isomer": "N#CCCOC(=O)CCCl", "relative_enthalpy_kcal_per_mol": 15.0}
{"isomer": "C=CCC(=O)O/N=C/CCl", "relative_enthalpy_kcal_per_mol": 66.1}
{"isomer": "CC(=O)C[C@@](O)(C#N)CCl", "relative_enthalpy_kcal_per_mol": 22.9}
{"isomer": "NC(=O)[C@@H]1CC[C@@H](Cl)C1=O", "relative_enthalpy_kcal_per_mol": 0.0}
{"isomer": "C#CC[C@@H](Cl)CC[N+](=O)[O-]", "relative_enthalpy_kcal_per_mol": 112.6}
{"isomer": "O=CN1CC[C@@H](Cl)CC1=O", "relative_enthalpy_kcal_per_mol": 0.0}
{"isomer": "N#CCC[C@@H](Cl)CC(=O)O", "relative_enthalpy_kcal_per_mol": 3.3}
{"isomer": "O=C[C@@H]1CCN(Cl)C(=O)C1", "relative_enthalpy_kcal_per_mol": 39.0}
{"isomer": "CC(=O)N/C=C\\C(=O)CCl", "relative_enthalpy_kcal_per_mol": 11.2}
{"isomer": "COC(=O)C[C@@H](C#N)CCl", "relative_enthalpy_kcal_per_mol": 16.4}